## Effects of one substituent (calculated, isolated molecules, 298.15 K, ±0.7 kcal/mol)

### Bond dissociation enthalpy

substituent: molecule; product; bond dissociation enthalpy (kcal/mol)
methoxy: COc1cccc(C(F)(F)F)n1; COc1[c]ccc(C(F)(F)F)n1 + [H]; 115.2
carboxy: O=C(O)c1cccc(C(F)(F)F)n1; O=C(O)c1[c]ccc(C(F)(F)F)n1 + [H]; 116.5
acetamido: CC(=O)Nc1cccc(C(F)(F)F)n1; CC(=O)Nc1[c]ccc(C(F)(F)F)n1 + [H]; 114.5
phenyl: FC(F)(F)c1cccc(-c2ccccc2)n1; FC(F)(F)c1cc[c]c(-c2ccccc2)n1 + [H]; 112.2
fluoro: Fc1cccc(C(F)(F)F)n1; Fc1[c]ccc(C(F)(F)F)n1 + [H]; 115.7
methoxycarbonyl: COC(=O)c1cccc(C(F)(F)F)n1; COC(=O)c1[c]ccc(C(F)(F)F)n1 + [H]; 115.6
formyl: O=Cc1cccc(C(F)(F)F)n1; O=Cc1[c]ccc(C(F)(F)F)n1 + [H]; 115.8
methylsulfonyl: CS(=O)(=O)c1cccc(C(F)(F)F)n1; CS(=O)(=O)c1[c]ccc(C(F)(F)F)n1 + [H]; 116.5
chloro: FC(F)(F)c1cccc(Cl)n1; FC(F)(F)c1cc[c]c(Cl)n1 + [H]; 115.1
acetoxy: CC(=O)Oc1cccc(C(F)(F)F)n1; CC(=O)Oc1[c]ccc(C(F)(F)F)n1 + [H]; 114.3
benzyl: FC(F)(F)c1cccc(Cc2ccccc2)n1; FC(F)(F)c1cc[c]c(Cc2ccccc2)n1 + [H]; 113.5
H: 2-trifluoromethylpyridine (FC(F)(F)c1ccccn1); FC(F)(F)c1cc[c]cn1 + [H]; 113.9
nitro: O=[N+]([O-])c1cccc(C(F)(F)F)n1; O=[N+]([O-])c1[c]ccc(C(F)(F)F)n1 + [H]; 116.0
vinyl: C=Cc1cccc(C(F)(F)F)n1; C=Cc1[c]ccc(C(F)(F)F)n1 + [H]; 113.4
methylthio: CSc1cccc(C(F)(F)F)n1; CSc1[c]ccc(C(F)(F)F)n1 + [H]; 114.1
tert-butyl: CC(C)(C)c1cccc(C(F)(F)F)n1; CC(C)(C)c1[c]ccc(C(F)(F)F)n1 + [H]; 112.3
ethyl: CCc1cccc(C(F)(F)F)n1; CCc1[c]ccc(C(F)(F)F)n1 + [H]; 113.4
dimethylamino: CN(C)c1cccc(C(F)(F)F)n1; CN(C)c1[c]ccc(C(F)(F)F)n1 + [H]; 111.7
cyano: N#Cc1cccc(C(F)(F)F)n1; N#Cc1[c]ccc(C(F)(F)F)n1 + [H]; 115.3
carbamoyl: NC(=O)c1cccc(C(F)(F)F)n1; NC(=O)c1[c]ccc(C(F)(F)F)n1 + [H]; 116.3

### Hydrogenation of the C#C bond to C=C with [H][H]

substituent: molecule; product; reaction enthalpy (kcal/mol)
benzyl: Cc1ccc(C#CCCc2ccccc2)cc1; Cc1ccc(C=CCCc2ccccc2)cc1; -38.7
hydroxymethyl: Cc1ccc(C#CCCO)cc1; Cc1ccc(C=CCCO)cc1; -39.0
H: CC#Cc1ccc(C)cc1; CC=Cc1ccc(C)cc1; -38.7
trifluoromethyl: Cc1ccc(C#CCC(F)(F)F)cc1; Cc1ccc(C=CCC(F)(F)F)cc1; -41.2
cyano: Cc1ccc(C#CCC#N)cc1; Cc1ccc(C=CCC#N)cc1; -42.9
carbamoyl: Cc1ccc(C#CCC(N)=O)cc1; Cc1ccc(C=CCC(N)=O)cc1; -38.8